## Electron affinities of radicals (calculated, gas phase, 298.15 K, from a machine-learned potential, ±0.03 eV)

radical,anion,electron affinity (eV)
CNC(Sc1ccnnn1)c1[nH]c(OC(C)(C)C[NH])nc1C,CNC(Sc1ccnnn1)c1[nH]c(OC(C)(C)C[NH-])nc1C,1.179
CNC(Sc1ccnnn1)C1=C(C)N=C(OC(C)(C)CN)[N]1,CNC(Sc1ccnnn1)c1[n-]c(OC(C)(C)CN)nc1C,2.846